Reaction enthalpies from bond strengths, calculated (gas phase, 298.15 K, bond dissociation enthalpies in kcal/mol, machine-learned potential, ±0.6 kcal/mol)

O=C1CC(c2ccc(F)cc2)C(=O)O1 + hydrogen fluoride (F) → fluorine (FF) + O=C1CC(c2ccccc2)C(=O)O1; broken F-C in O=C1CC(c2ccc(F)cc2)C(=O)O1 126.5, F-H in hydrogen fluoride (F) 136.3; formed F-F in fluorine (FF) 38.3, C-H in O=C1CC(c2ccccc2)C(=O)O1 113.3; ΔH 262.8 - 151.6 = 111.2 kcal/mol